# Enthalpies of homolysis, computed (gas phase, 298.15 K, ±0.5 kcal/mol)

## O=C(O)C1NC1S

bond: radicals formed | enthalpy of homolysis (kcal/mol)
- C-S: O=C(O)C1[CH]N1 + sulfanyl radical, [SH] | 79.3
- S-H: O=C(O)C1NC1[S] + hydrogen atom, [H] | 86.2
- N-H: O=C(O)C1[N]C1S + hydrogen atom, [H] | 97.3
- C-C: O=[C]O + SC1[CH]N1 | 97.8
- C-H: O=C(O)C1N[C]1S + hydrogen atom, [H] | 99.9
- C-H: O=C(O)[C]1NC1S + hydrogen atom, [H] | 102.5
- C-O: O=[C]C1NC1S + hydroxyl radical, [OH] | 110.8
- O-H: [O]C(=O)C1NC1S + hydrogen atom, [H] | 111.4

## O=C(O)CC1NC1c1cccs1

- C-C: O=[C]O + [CH2]C1NC1c1cccs1 | 89.9
- C-H: O=C(O)[CH]C1NC1c1cccs1 + hydrogen atom, [H] | 90.0
- C-C: [CH2]C(=O)O + [CH]1NC1c1cccs1 | 93.6
- C-H: O=C(O)CC1N[C]1c1cccs1 + hydrogen atom, [H] | 95.5
- N-H: O=C(O)CC1[N]C1c1cccs1 + hydrogen atom, [H] | 96.3
- C-H: O=C(O)C[C]1NC1c1cccs1 + hydrogen atom, [H] | 104.2
- C-O: O=[C]CC1NC1c1cccs1 + hydroxyl radical, [OH] | 109.7
- O-H: [O]C(=O)CC1NC1c1cccs1 + hydrogen atom, [H] | 109.9
- C-C: O=C(O)CC1[CH]N1 + [c]1cccs1 | 114.7
- C-H: O=C(O)CC1NC1c1c[c]cs1 + hydrogen atom, [H] | 115.3
- C-H: O=C(O)CC1NC1c1[c]ccs1 + hydrogen atom, [H] | 116.0
- C-H: O=C(O)CC1NC1c1cc[c]s1 + hydrogen atom, [H] | 117.6

## O=CC1NC1C1CCC1

- C-H: O=[C]C1NC1C1CCC1 + hydrogen atom, [H] | 90.9
- C-C: formyl radical, [CH]=O + [CH]1NC1C1CCC1 | 92.7
- C-H: O=CC1NC1[C]1CCC1 + hydrogen atom, [H] | 96.7
- N-H: O=CC1[N]C1C1CCC1 + hydrogen atom, [H] | 98.2
- C-C: O=CC1[CH]N1 + [CH]1CCC1 | 98.3
- C-H: O=C[C]1NC1C1CCC1 + hydrogen atom, [H] | 99.8
- C-H: O=CC1NC1C1C[CH]C1 + hydrogen atom, [H] | 100.4
- C-H: O=CC1NC1C1[CH]CC1 + hydrogen atom, [H] | 101.0
- C-H: O=CC1N[C]1C1CCC1 + hydrogen atom, [H] | 104.1

## O=CC1NC1Cl

- C-Cl: O=CC1[CH]N1 + chlorine atom, [Cl] | 88.3
- C-C: formyl radical, [CH]=O + ClC1[CH]N1 | 91.1
- C-H: O=[C]C1NC1Cl + hydrogen atom, [H] | 91.7
- N-H: O=CC1[N]C1Cl + hydrogen atom, [H] | 99.4
- C-H: O=C[C]1NC1Cl + hydrogen atom, [H] | 99.6
- C-H: O=CC1N[C]1Cl + hydrogen atom, [H] | 103.2

## O=CC1NC1[SiH3]

- C-Si: O=CC1[CH]N1 + [SiH3] | 89.6
- C-C: formyl radical, [CH]=O + [SiH3]C1[CH]N1 | 91.1
- C-H: O=[C]C1NC1[SiH3] + hydrogen atom, [H] | 91.1
- Si-H: O=CC1NC1[SiH2] + hydrogen atom, [H] | 92.0
- N-H: O=CC1[N]C1[SiH3] + hydrogen atom, [H] | 94.2
- C-H: O=CC1N[C]1[SiH3] + hydrogen atom, [H] | 98.1
- C-H: O=C[C]1NC1[SiH3] + hydrogen atom, [H] | 99.6

## O=CC1NC1c1ccc(C(F)(F)F)cc1

- C-H: O=[C]C1NC1c1ccc(C(F)(F)F)cc1 + hydrogen atom, [H] | 91.4
- C-C: formyl radical, [CH]=O + FC(F)(F)c1ccc(C2[CH]N2)cc1 | 92.2
- C-H: O=CC1N[C]1c1ccc(C(F)(F)F)cc1 + hydrogen atom, [H] | 98.5
- N-H: O=CC1[N]C1c1ccc(C(F)(F)F)cc1 + hydrogen atom, [H] | 98.9
- C-H: O=C[C]1NC1c1ccc(C(F)(F)F)cc1 + hydrogen atom, [H] | 100.4
- C-C: O=CC1NC1c1cc[c]cc1 + F[C](F)F | 110.7
- C-C: O=CC1[CH]N1 + FC(F)(F)c1cc[c]cc1 | 111.1
- C-H: O=CC1NC1c1[c]cc(C(F)(F)F)cc1 + hydrogen atom, [H] | 113.5
- C-H: O=CC1NC1c1c[c]c(C(F)(F)F)cc1 + hydrogen atom, [H] | 114.0
- C-F: O=CC1NC1c1ccc([C](F)F)cc1 + fluorine atom, [F] | 121.8